# Bond dissociation enthalpy by substituent (calculated, isolated molecules, 298.15 K, ±1.8 kJ/mol)

substituent: molecule | product | bond dissociation enthalpy (kJ/mol)
aminomethyl: CSSCCN | CS[S] + [CH2]CN | 252
methylsulfinyl: CSSCS(C)=O | CS[S] + [CH2]S(C)=O | 249
ethynyl: C#CCSSC | C#C[CH2] + CS[S] | 194
dimethylphosphino: CSSCP(C)C | CS[S] + [CH2]P(C)C | 228
methoxy: COCSSC | [CH2]OC + CS[S] | 237
H: CSSC | [CH3] + CS[S] | 244
nitro: CSSC[N+](=O)[O-] | CS[S] + [CH2][N+](=O)[O-] | 237
methoxymethyl: COCCSSC | [CH2]COC + CS[S] | 249